Reaction enthalpies from bond strengths (computed, gas phase, 298.15 K, bond dissociation enthalpies in kJ/mol, from a machine-learned potential, ±3 kJ/mol)

C=CCNC(=O)C(N)c1ccccc1 + OO → C=CCNC(=O)C(N)O + Oc1ccccc1; broken C-C in C=CCNC(=O)C(N)c1ccccc1 380.4, O-O in OO 209.5; formed C-O in C=CCNC(=O)C(N)O 378.4, C-O in Oc1ccccc1 465.9; ΔH 589.9 - 844.3 = -254.4 kJ/mol